# Computed electron affinities of radicals (isolated molecules, 298.15 K, from a machine-learned potential, ±0.5 kcal/mol)

radical: anion; electron affinity (kcal/mol)
CC[N]C(=O)CC(N)=O: CC[N-]C(=O)CC(N)=O; 75.3
CCNC(=O)[CH]C(N)=O: CCNC(=O)[CH-]C(N)=O; 57.3
CCNC(=O)CC([NH])=O: CCNC(=O)CC([NH-])=O; 80.1
[O]CC1CC(Cl)CO1: [O-]CC1CC(Cl)CO1; 55.1
CSc1nsc2c1[C](C(=O)Nc1ccccc1)CCC2: CSc1nsc2c1[C-](C(=O)Nc1ccccc1)CCC2; 46.6
CSc1nsc2c1C(C(=O)[N]c1ccccc1)CCC2: CSc1nsc2c1C(C(=O)[N-]c1ccccc1)CCC2; 67.4
[CH2]C(=O)c1c[nH]c(Cl)n1: [CH2-]C(=O)c1c[nH]c(Cl)n1; 44.8
CC(=O)C1=C[N]C(Cl)=N1: CC(=O)c1c[n-]c(Cl)n1; 80.1
COc1ncccc1C[O]: COc1ncccc1C[O-]; 50.8